# Electron affinities of radicals (calculated, gas phase, 298.15 K, from a machine-learned potential, ±0.03 eV)

| radical | anion | electron affinity (eV) |
| --- | --- | --- |
| C#CN([NH])C1SCOC(C(=O)OC)C1F | C#CN([NH-])C1SCOC(C(=O)OC)C1F | 1.267 |
| C#CN1C(C)C(C)[N]C1(C)N(C)C | C#CN1C(C)C(C)[N-]C1(C)N(C)C | 1.468 |
| [C]#CN1C(C)C(C)NC1(C)N(C)C | [C-]#CN1C(C)C(C)NC1(C)N(C)C | 2.025 |
| C#CN(c1ccc2c(c1)CCCC2)S(=O)(=O)c1n[nH]c(N[O])n1 | C#CN(c1ccc2c(c1)CCCC2)S(=O)(=O)c1n[nH]c(N[O-])n1 | 2.375 |
| C#CN(Nc1nnsn1)C([CH2])=O | C#CN(Nc1nnsn1)C([CH2-])=O | 2.567 |
| C#CN(C)C1CCCCCC1Oc1ccnnc1CC[O] | C#CN(C)C1CCCCCC1Oc1ccnnc1CC[O-] | 2.631 |
| C#CN(c1ccc2c(c1)CCCC2)S(=O)(=O)c1n[nH]c([N]O)n1 | C#CN(c1ccc2c(c1)CCCC2)S(=O)(=O)c1n[nH]c([N-]O)n1 | 2.658 |
| [C]#CN(C)C1CCCCCC1Oc1ccnnc1CCO | [C-]#CN(C)C1CCCCCC1Oc1ccnnc1CCO | 2.680 |
| [C]#CN(c1ccns1)[Si](C)(C)C | [C-]#CN(c1ccns1)[Si](C)(C)C | 2.842 |
| [C]#CN(N)C1SCOC(C(=O)OC)C1F | [C-]#CN(N)C1SCOC(C(=O)OC)C1F | 2.882 |
| [C]#CN(c1ccc2c(c1)CCCC2)S(=O)(=O)c1n[nH]c(NO)n1 | [C-]#CN(c1ccc2c(c1)CCCC2)S(=O)(=O)c1n[nH]c(NO)n1 | 3.009 |
| C#CN([N]c1nnsn1)C(C)=O | C#CN([N-]c1nnsn1)C(C)=O | 3.148 |
| [C]#CN(Nc1nnsn1)C(C)=O | [C-]#CN(Nc1nnsn1)C(C)=O | 3.264 |
| C#CN(c1ccc2c(c1)CCCC2)S(=O)(=O)C1=N[N]C(NO)=N1 | C#CN(c1ccc2c(c1)CCCC2)S(=O)(=O)c1n[n-]c(NO)n1 | 3.858 |